## Isomers (computed, gas phase, 298.15 K)

### C5H10ClN (±0.7 kJ/mol)

{"isomer": "C/C=C/N(C)CCl", "enthalpy_above_the_lowest_of_these_kj_per_mol": 0.0}
{"isomer": "C/C=C\\N(C)CCl", "enthalpy_above_the_lowest_of_these_kj_per_mol": 18.1}

### C7H9NO (±0.8 kJ/mol)

{"isomer": "C=C(/C=C/CC#N)CO", "enthalpy_above_the_lowest_of_these_kj_per_mol": 0.0}
{"isomer": "C=C(/C=C\\CC#N)CO", "enthalpy_above_the_lowest_of_these_kj_per_mol": 14.2}

### C7H11NO2 (±1.9 kJ/mol)

{"isomer": "CC(C)[C@@H](CC#N)C(=O)O", "enthalpy_above_the_lowest_of_these_kj_per_mol": 0.0}
{"isomer": "C=C[C@@H]1C[C@H](C(N)=O)CO1", "enthalpy_above_the_lowest_of_these_kj_per_mol": 84.4}
{"isomer": "COc1coc(C(C)C)n1", "enthalpy_above_the_lowest_of_these_kj_per_mol": 120.5}
{"isomer": "O=CCNC(=O)CC1CC1", "enthalpy_above_the_lowest_of_these_kj_per_mol": 123.8}
{"isomer": "CC#CC[C@@H](O)NC(C)=O", "enthalpy_above_the_lowest_of_these_kj_per_mol": 136.3}
{"isomer": "C=C(C)[C@@H]1C[N@@]1CC(=O)O", "enthalpy_above_the_lowest_of_these_kj_per_mol": 168.4}
{"isomer": "CO[C@@](O)(CC#N)C1CC1", "enthalpy_above_the_lowest_of_these_kj_per_mol": 174.1}
{"isomer": "CC#CCC(=N)OCCO", "enthalpy_above_the_lowest_of_these_kj_per_mol": 235.9}

### C14H11F3 (±3 kJ/mol)

{"isomer": "FC(F)(F)c1ccc([C@H]2[C@@H]3C=CC=C[C@@H]32)cc1", "enthalpy_above_the_lowest_of_these_kj_per_mol": 0.0}
{"isomer": "FC(F)(F)c1ccc(C2C=CC=CC=C2)cc1", "enthalpy_above_the_lowest_of_these_kj_per_mol": 3.4}
{"isomer": "C#CC/C=C/C(=C)c1ccc(C(F)(F)F)cc1", "enthalpy_above_the_lowest_of_these_kj_per_mol": 129.8}
{"isomer": "C#C/C=C/[C@@H]1C[C@H]1c1ccc(C(F)(F)F)cc1", "enthalpy_above_the_lowest_of_these_kj_per_mol": 153.6}
{"isomer": "C#C/C=C(/c1ccc(C(F)(F)F)cc1)C1CC1", "enthalpy_above_the_lowest_of_these_kj_per_mol": 155.0}
{"isomer": "C#CCCC=C=Cc1ccc(C(F)(F)F)cc1", "enthalpy_above_the_lowest_of_these_kj_per_mol": 176.2}

### C4H4Cl2 (±0.7 kJ/mol)

{"isomer": "Cl/C=C\\C=C/Cl", "enthalpy_above_the_lowest_of_these_kj_per_mol": 0.0}
{"isomer": "Cl/C=C\\C=C\\Cl", "enthalpy_above_the_lowest_of_these_kj_per_mol": 2.8}
{"isomer": "Cl/C=C/C=C/Cl", "enthalpy_above_the_lowest_of_these_kj_per_mol": 4.7}

### C8H14ClNO (±0.9 kJ/mol)

{"isomer": "C=C(CO/C=C\\CCl)N(C)C", "enthalpy_above_the_lowest_of_these_kj_per_mol": 0.0}
{"isomer": "C=C(CO/C=C/CCl)N(C)C", "enthalpy_above_the_lowest_of_these_kj_per_mol": 0.6}